Bond dissociation enthalpies (calculated, gas phase, 298.15 K, from a machine-learned potential, ±0.02 eV)

CCC(=O)N=CN:

| bond | radicals formed | bond dissociation enthalpy (eV) |
| --- | --- | --- |
| C-C | [CH3] (methyl radical) + [CH2]C(=O)N=CN | 3.679 |
| C-C | [CH2]C (ethyl radical) + NC=N[C]=O | 3.833 |
| C-N | CC[C]=O + [N]=CN | 3.804 |
| C-N | [CH]=NC(=O)CC + [NH2] (amino radical) | 4.556 |
| C-H | [CH2]CC(=O)N=CN + [H] (hydrogen atom) | 4.399 |
| C-H | C[CH]C(=O)N=CN + [H] (hydrogen atom) | 3.976 |
| C-H | CCC(=O)N=[C]N + [H] (hydrogen atom) | 4.463 |
| N-H | CCC(=O)N=C[NH] + [H] (hydrogen atom) | 4.594 |

CCC=NC(=O)CC#N:

| bond | radicals formed | bond dissociation enthalpy (eV) |
| --- | --- | --- |
| C-C | [CH3] (methyl radical) + [CH2]C=NC(=O)CC#N | 3.462 |
| C-C | [CH2]C (ethyl radical) + [CH]=NC(=O)CC#N | 4.083 |
| C-N | CCC=[N] + N#CC[C]=O | 3.439 |
| C-C | CCC=N[C]=O + [CH2]C#N | 2.785 |
| C-C | [CH2]C(=O)N=CCC + [C]#N | 4.901 |
| C-H | [CH2]CC=NC(=O)CC#N + [H] (hydrogen atom) | 4.432 |
| C-H | C[CH]C=NC(=O)CC#N + [H] (hydrogen atom) | 3.752 |
| C-H | CC[C]=NC(=O)CC#N + [H] (hydrogen atom) | 4.276 |
| C-H | CCC=NC(=O)[CH]C#N + [H] (hydrogen atom) | 3.915 |

CCC=NC(=O)CC(C)=O:

| bond | radicals formed | bond dissociation enthalpy (eV) |
| --- | --- | --- |
| C-C | [CH3] (methyl radical) + [CH2]C=NC(=O)CC(C)=O | 3.447 |
| C-C | [CH2]C (ethyl radical) + [CH]=NC(=O)CC(C)=O | 4.091 |
| C-N | CCC=[N] + CC(=O)C[C]=O | 3.380 |
| C-C | CCC=N[C]=O + [CH2]C(C)=O | 2.915 |
| C-C | [CH2]C(=O)N=CCC + C[C]=O (acetyl radical) | 3.376 |
| C-C | CCC=NC(=O)C[C]=O + [CH3] (methyl radical) | 3.702 |
| C-H | [CH2]CC=NC(=O)CC(C)=O + [H] (hydrogen atom) | 4.417 |
| C-H | C[CH]C=NC(=O)CC(C)=O + [H] (hydrogen atom) | 3.771 |
| C-H | CC[C]=NC(=O)CC(C)=O + [H] (hydrogen atom) | 4.331 |
| C-H | CCC=NC(=O)[CH]C(C)=O + [H] (hydrogen atom) | 4.000 |
| C-H | [CH2]C(=O)CC(=O)N=CCC + [H] (hydrogen atom) | 4.186 |

CCC=NC(=O)CO:

| bond | radicals formed | bond dissociation enthalpy (eV) |
| --- | --- | --- |
| C-C | [CH3] (methyl radical) + [CH2]C=NC(=O)CO | 3.430 |
| C-C | [CH2]C (ethyl radical) + [CH]=NC(=O)CO | 4.038 |
| C-N | CCC=[N] + O=[C]CO | 3.441 |
| C-C | CCC=N[C]=O + [CH2]O | 3.111 |
| C-O | [CH2]C(=O)N=CCC + [OH] (hydroxyl radical) | 3.920 |
| C-H | [CH2]CC=NC(=O)CO + [H] (hydrogen atom) | 4.424 |
| C-H | C[CH]C=NC(=O)CO + [H] (hydrogen atom) | 3.739 |
| C-H | CC[C]=NC(=O)CO + [H] (hydrogen atom) | 4.259 |
| C-H | CCC=NC(=O)[CH]O + [H] (hydrogen atom) | 3.527 |
| O-H | CCC=NC(=O)C[O] + [H] (hydrogen atom) | 4.785 |

CCC=NC(=O)CSC:

| bond | radicals formed | bond dissociation enthalpy (eV) |
| --- | --- | --- |
| C-C | [CH3] (methyl radical) + [CH2]C=NC(=O)CSC | 3.445 |
| C-C | [CH2]C (ethyl radical) + [CH]=NC(=O)CSC | 4.024 |
| C-N | CCC=[N] + CSC[C]=O | 3.363 |
| C-C | CCC=N[C]=O + [CH2]SC | 2.863 |
| C-S | [CH2]C(=O)N=CCC + C[S] | 2.955 |
| C-S | CCC=NC(=O)C[S] + [CH3] (methyl radical) | 3.264 |
| C-H | [CH2]CC=NC(=O)CSC + [H] (hydrogen atom) | 4.422 |
| C-H | C[CH]C=NC(=O)CSC + [H] (hydrogen atom) | 3.764 |
| C-H | CC[C]=NC(=O)CSC + [H] (hydrogen atom) | 4.258 |
| C-H | CCC=NC(=O)[CH]SC + [H] (hydrogen atom) | 3.697 |
| C-H | [CH2]SCC(=O)N=CCC + [H] (hydrogen atom) | 4.135 |

CCCC(=O)N=C[Si](C)(C)C:

| bond | radicals formed | bond dissociation enthalpy (eV) |
| --- | --- | --- |
| C-C | [CH3] (methyl radical) + [CH2]CC(=O)N=C[Si](C)(C)C | 3.883 |
| C-C | [CH2]C (ethyl radical) + [CH2]C(=O)N=C[Si](C)(C)C | 3.650 |
| C-C | [CH2]CC + C[Si](C)(C)C=N[C]=O | 2.899 |
| C-N | CCC[C]=O + C[Si](C)(C)C=[N] | 2.996 |
| C-Si | [CH]=NC(=O)CCC + C[Si](C)C | 3.800 |
| C-Si | CCCC(=O)N=C[Si](C)C + [CH3] (methyl radical) | 3.927 |
| C-H | [CH2]CCC(=O)N=C[Si](C)(C)C + [H] (hydrogen atom) | 4.399 |
| C-H | C[CH]CC(=O)N=C[Si](C)(C)C + [H] (hydrogen atom) | 4.299 |
| C-H | CC[CH]C(=O)N=C[Si](C)(C)C + [H] (hydrogen atom) | 4.006 |
| C-H | CCCC(=O)N=[C][Si](C)(C)C + [H] (hydrogen atom) | 3.859 |
| C-H | [CH2][Si](C)(C)C=NC(=O)CCC + [H] (hydrogen atom) | 4.364 |